Relaxed molecules: calculated positions (Å); atoms in no particular order

atom x y z
H1 -0.902 -3.725 1.388
C2 0.170 -4.193 -1.786
C3 -0.298 -4.503 -0.508
C4 -0.540 -3.483 0.398
H5 -0.702 3.059 2.836
C6 0.146 -1.850 -1.228
H7 0.020 5.112 1.763
H8 -1.056 0.720 2.910
H9 0.087 6.101 -0.589
H10 0.748 -2.624 -3.133
C11 0.269 4.549 0.869
H12 0.344 2.696 -0.074
C13 0.810 5.351 -0.263
H14 1.729 5.865 0.026
C15 0.085 3.223 0.833
F16 1.102 4.550 -1.351
C17 -0.320 -2.141 0.061
C18 -0.583 -1.116 1.066
N19 0.629 -6.086 -3.495
H20 -0.984 -1.477 2.008
C21 0.424 -5.240 -2.731
C22 0.389 -2.859 -2.142
H23 0.318 -0.826 -1.525
H24 -0.469 -5.534 -0.237
C25 -0.650 1.144 2.000
C26 -0.366 0.208 0.936
C27 -0.447 2.479 1.956
H28 0.041 0.597 0.011

SMILES: N#Cc1ccc(/C=C/C=C\C=C\CF)cc1


atom x y z
H1 2.920 -1.095 2.803
C2 3.425 -1.320 1.864
H3 -1.998 1.175 1.214
H4 3.629 3.137 0.230
H5 2.968 3.252 -1.491
C6 2.715 -0.654 0.718
C7 -3.875 0.237 -0.384
H8 1.726 1.173 -1.169
H9 0.166 -0.610 -0.048
C10 -3.240 -1.844 -1.986
C11 2.364 0.816 0.901
H12 -4.180 1.069 0.237
C13 -0.291 0.124 0.605
C14 -1.600 0.408 0.557
S15 0.760 0.854 1.791
H16 -5.810 -0.002 -1.281
O17 2.408 -1.243 -0.295
N18 -4.498 -1.392 -2.037
C19 3.013 2.717 -0.554
C20 -4.790 -0.364 -1.238
H21 -3.012 -2.680 -2.633
H22 4.440 -0.923 1.930
H23 -1.266 -1.753 -1.179
H24 3.464 -2.392 1.703
H25 3.050 1.274 1.616
C26 2.332 1.587 -0.373
C27 -2.564 -0.236 -0.334
C28 -2.254 -1.316 -1.167

SMILES: C=C[C@@H](S/C=C/c1ccncc1)C(C)=O


atom x y z
C1 -0.686 1.246 0.352
C2 0.842 -0.594 -0.407
O3 -1.266 -1.736 -0.156
H4 -0.061 -3.394 0.810
H5 1.428 -0.952 -1.256
C6 0.073 0.664 -0.811
Br7 1.634 2.559 1.330
H8 -0.751 2.441 2.112
H9 -1.737 0.993 0.424
O10 -0.777 0.423 -1.912
H11 -1.379 -0.280 -1.642
H12 1.539 -0.381 0.403
O13 0.594 -2.716 0.599
H14 0.802 1.399 -1.152
C15 -0.070 -1.708 0.014
C16 -0.181 2.036 1.293

SMILES: O=C(O)C[C@@H](O)/C=C\Br


atom x y z
C1 4.119 1.307 1.072
H2 -3.892 -1.192 2.729
C3 -2.095 -0.056 -0.486
S4 2.439 -1.470 -0.853
C5 0.018 -1.186 0.291
H6 4.517 -0.393 -0.847
H7 3.881 2.015 1.850
F8 4.337 1.657 -2.408
C9 3.507 0.005 -0.954
H10 0.419 -1.861 1.041
C11 -2.066 -1.214 1.606
C12 3.232 0.996 0.130
N13 -5.397 0.299 1.122
H14 -5.929 0.506 0.294
F15 3.772 -0.217 -3.296
H16 -3.942 0.887 -1.014
C17 -3.391 -0.870 1.825
C18 0.840 -0.772 -0.684
H19 -5.911 -0.288 1.757
H20 0.518 -0.085 -1.455
F21 2.253 1.153 -2.615
H22 -1.544 -1.806 2.347
H23 2.248 1.449 0.131
C24 -3.416 0.296 -0.275
H25 -1.614 0.259 -1.403
C26 3.462 0.647 -2.332
C27 -4.085 -0.108 0.886
C28 -1.385 -0.813 0.453
H29 5.104 0.857 1.088

SMILES: C=C[C@@H](S/C=C/c1ccc(N)cc1)C(F)(F)F


atom x y z
H1 2.738 3.034 0.541
O2 -2.570 -0.029 -1.656
C3 -0.429 0.913 1.135
O4 -1.524 -1.905 0.048
H5 -1.729 1.516 -3.311
H6 -2.626 -0.701 -0.962
B7 -1.276 0.275 -1.903
C8 1.851 2.442 0.714
H9 -0.410 -4.235 -0.087
O10 -0.948 1.158 -2.883
C11 1.086 2.646 1.857
H12 0.792 -0.504 -1.702
C13 -0.067 -0.332 -1.056
H14 0.019 -3.459 1.448
C15 1.480 1.472 -0.212
H16 -1.321 0.323 1.304
C17 0.356 -3.668 0.436
C18 -0.055 1.878 2.064
H19 -0.657 2.031 2.947
H20 2.078 1.317 -1.101
O21 0.625 -2.441 -0.257
C22 -0.421 -1.624 -0.377
H23 1.295 -4.206 0.444
H24 1.374 3.399 2.576
C25 0.340 0.698 -0.009

SMILES: COC(=O)[C@@H](B(O)O)c1ccccc1


atom x y z
C1 -0.159 2.599 -0.509
O2 1.455 -2.023 1.034
N3 -0.809 -0.724 0.755
C4 -0.700 -3.172 0.072
N5 1.263 2.845 -0.692
H6 -1.783 -3.151 0.161
H7 -1.776 1.459 0.040
H8 -0.313 -4.170 0.258
O9 1.561 4.003 -0.953
C10 -0.696 1.470 -0.039
S11 0.017 -2.107 1.324
H12 -0.738 3.464 -0.783
H13 -0.374 -2.810 -0.900
H14 1.040 0.156 0.415
C15 -0.042 0.240 0.400
O16 2.055 1.921 -0.580

SMILES: C[S@@](=O)/N=C/C=C\[N+](=O)[O-]